## Calculated reaction energies (isolated molecules, 298.15 K, ±0.6 to 1.1 kcal/mol)

{"reaction": "COP(=O)(CC(=O)CSC)OC + methane (C) ⇌ COP(C)(=O)OC + CSCC(C)=O", "delta_h_kcal_per_mol": 2.1, "delta_g_kcal_per_mol": -1.4, "log10_k": 1.0}
{"reaction": "C#Cc1nccc(S(C)(=O)=O)n1 + chlorine (ClCl) ⇌ C#Cc1nc(Cl)cc(S(C)(=O)=O)n1 + hydrogen chloride (Cl)", "delta_h_kcal_per_mol": -29.5, "delta_g_kcal_per_mol": -29.0, "log10_k": 21.2}
{"reaction": "NC(=O)NC(F)(F)F + water (O) ⇌ ammonia (N) + O=C(O)NC(F)(F)F", "delta_h_kcal_per_mol": 1.8, "delta_g_kcal_per_mol": 1.5, "log10_k": -1.1}
{"reaction": "CC(C)c1ccc(-c2ccccc2)nn1 + chlorine (ClCl) ⇌ CC(C)c1ccc(-c2ccccc2Cl)nn1 + hydrogen chloride (Cl)", "delta_h_kcal_per_mol": -27.5, "delta_g_kcal_per_mol": -26.7, "log10_k": 19.6}
{"reaction": "CC(C)(C)c1cc(C(=O)O)ccn1 + nitric acid (O[N+](=O)[O-]) ⇌ CC(C)(C)c1nccc(C(=O)O)c1[N+](=O)[O-] + water (O)", "delta_h_kcal_per_mol": -17.1, "delta_g_kcal_per_mol": -15.2, "log10_k": 11.2}
{"reaction": "CP(C)C(N)C(=O)NCCc1ccccc1 + chlorine (ClCl) ⇌ CP(C)C(N)C(=O)NCCc1cccc(Cl)c1 + hydrogen chloride (Cl)", "delta_h_kcal_per_mol": -29.0, "delta_g_kcal_per_mol": -28.1, "log10_k": 20.6}
{"reaction": "O=CN1CCC(CO)C1 + hydrogen peroxide (OO) ⇌ O=C(O)N1CCC(CO)C1 + water (O)", "delta_h_kcal_per_mol": -83.3, "delta_g_kcal_per_mol": -82.3, "log10_k": 60.3}
{"reaction": "NC1CCC(=O)N1 + chlorine (ClCl) ⇌ NC1NC(=O)CC1Cl + hydrogen chloride (Cl)", "delta_h_kcal_per_mol": -28.9, "delta_g_kcal_per_mol": -28.2, "log10_k": 20.7}
{"reaction": "CC(=O)Nc1ccncc1N(C)C1NCNC2CCSC21 + chlorine (ClCl) ⇌ CC(=O)Nc1ccncc1N(C)C1NCNC2CC(Cl)SC21 + hydrogen chloride (Cl)", "delta_h_kcal_per_mol": -27.7, "delta_g_kcal_per_mol": -26.7, "log10_k": 19.5}
{"reaction": "C#CC1CCCCC1C1CC1 + hydrogen ([H][H]) ⇌ C=CC1CCCCC1C1CC1", "delta_h_kcal_per_mol": -39.5, "delta_g_kcal_per_mol": -30.8, "log10_k": 22.5}
{"reaction": "O=C(O)c1ccnc(Cc2ccccc2)n1 + nitric acid (O[N+](=O)[O-]) ⇌ O=C(O)c1nc(Cc2ccccc2)ncc1[N+](=O)[O-] + water (O)", "delta_h_kcal_per_mol": -17.7, "delta_g_kcal_per_mol": -16.3, "log10_k": 12.0}